Acidities, calculated (gas phase, 298.15 K, from a machine-learned potential, ±1.9 kJ/mol):

C#CCSC(=O)CCC

ion formed: atom, deprotonation enthalpy (kJ/mol)
C#CCSC(=O)[CH-]CC: C, 1490.9
[C-]#CCSC(=O)CCC: C, 1553.5

C#CCSC(C)=O

C#CCSC([CH2-])=O: C, 1493.3
[C-]#CCSC(C)=O: C, 1553.0

C=CCCC(=O)SC

C=CC[CH-]C(=O)SC: C, 1502.1

C=CCCSC(C)=O

C=CCCSC([CH2-])=O: C, 1506.1

C=CCSC(C)=O

C=CCSC([CH2-])=O: C, 1504.1

CC#CCC(=O)SCN

CC#C[CH-]C(=O)SCN: C, 1443.0